Reaction thermochemistry (computed, isolated molecules, 298.15 K, machine-learned potential, ±3 kJ/mol)

{"reaction": "C=C(C)C1C=CCOO1 + 1,3-butadiene, C=CC=C ⇌ CC1(C2C=CCOO2)CC=CCC1", "type": "Diels-Alder reaction with 1,3-butadiene", "reaction_enthalpy_kj_per_mol": -162.3, "delta_g_kj_per_mol": -96.8, "log10_k": 17.0}
{"reaction": "C=C(C)C1C=CCOO1 + hydrogen bromide, Br ⇌ C=C(C)C1OOCCC1Br", "type": "addition of hydrogen bromide to the C=C bond", "reaction_enthalpy_kj_per_mol": -75.5, "delta_g_kj_per_mol": -28.7, "log10_k": 5.0}
{"reaction": "C=C(C)C1C=CCOO1 + hydrogen bromide, Br ⇌ C=C(C)C1CC(Br)COO1", "type": "addition of hydrogen bromide to the C=C bond", "reaction_enthalpy_kj_per_mol": -76.9, "delta_g_kj_per_mol": -29.9, "log10_k": 5.2}
{"reaction": "C=C(C)C1C=CCOO1 + hydrogen chloride, Cl ⇌ CC(CCl)C1C=CCOO1", "type": "addition of hydrogen chloride to the C=C bond", "reaction_enthalpy_kj_per_mol": -61.0, "delta_g_kj_per_mol": -14.0, "log10_k": 2.5}